Proton affinities, calculated (isolated molecules, 298.15 K, from a machine-learned potential, ±1.8 kJ/mol)

CCCCCN

ion formed: atom; proton affinity (kJ/mol)
- CCCCC[NH3+]: N; 923.7

CCCCOC

- CCCC[OH+]C: O; 822.7

CCCCS(C)=O

- CCCCS(C)=[OH+]: O; 900.5